Computed conformers (gas phase, atoms numbered as in the SMILES, hydrogens last, from a machine-learned potential, ±0.1 kcal/mol)

O=C(Nc1cnc2ccc(Cl)nc2n1)C1CCCC1

conformer: shape | relative energy (kcal/mol)
1: O1-C2-N3-C4 -2°; C2-N3-C4-C5 -1°; O1-C2-C15-C16 75° | 0.00
2: O1-C2-N3-C4 3°; C2-N3-C4-C5 -9°; O1-C2-C15-C16 -103° | 0.05
3: O1-C2-N3-C4 4°; C2-N3-C4-C5 -7°; O1-C2-C15-C16 -100° | 0.27
4: O1-C2-N3-C4 1°; C2-N3-C4-C5 -4°; O1-C2-C15-C16 126° | 1.19
5: O1-C2-N3-C4 0°; C2-N3-C4-C5 -1°; O1-C2-C15-C16 -122° | 1.49

FC(F)[P@@H]Cc1ccco1

1: F1-C2-P4-C5 71°; C2-P4-C5-C6 58°; P4-C5-C6-C7 100° | 0.00
2: F1-C2-P4-C5 -167°; C2-P4-C5-C6 -70°; P4-C5-C6-C7 102° | 0.12
3: F1-C2-P4-C5 -47°; C2-P4-C5-C6 168°; P4-C5-C6-C7 109° | 0.30
4: F1-C2-P4-C5 -38°; C2-P4-C5-C6 -83°; P4-C5-C6-C7 99° | 0.95
5: F1-C2-P4-C5 -168°; C2-P4-C5-C6 168°; P4-C5-C6-C7 109° | 0.99

C=C(C)C[C@@H](C#N)NC(C)=O

1: C1-C2-C4-C5 111°; C2-C4-C5-C6 176°; C4-C5-N8-C9 103°; C5-N8-C9-C10 -175° | 0.00
2: C1-C2-C4-C5 112°; C2-C4-C5-C6 177°; C4-C5-N8-C9 105°; C5-N8-C9-C10 -177° | 0.07
3: C1-C2-C4-C5 -97°; C2-C4-C5-C6 -70°; C4-C5-N8-C9 146°; C5-N8-C9-C10 175° | 0.56
4: C1-C2-C4-C5 -92°; C2-C4-C5-C6 -66°; C4-C5-N8-C9 92°; C5-N8-C9-C10 -171° | 0.58
5: C1-C2-C4-C5 -108°; C2-C4-C5-C6 66°; C4-C5-N8-C9 83°; C5-N8-C9-C10 -178° | 0.90